Calculated positions (Å) and forces (eV/Å, ±0.009), distorted molecules. Atoms in the order of the SMILES, hydrogens last

CS(=O)(=O)CC(=O)O/N=C\[SiH3]:

Energy above the relaxed shape: 1.934 eV

atom,x (Å),y (Å),z (Å),Fx (eV/Å),Fy (eV/Å),Fz (eV/Å)
C1,-2.420,1.532,1.278,-2.540,1.727,-4.307
S2,-1.345,0.299,1.661,4.071,-2.683,2.343
O3,-1.904,-0.498,2.795,1.193,2.017,-2.204
O4,0.088,0.817,1.691,-4.226,-1.145,0.061
C5,-1.354,-0.914,0.264,-3.609,3.352,0.211
C6,-0.854,-0.219,-0.907,2.366,0.632,-4.033
O7,-1.404,0.545,-1.672,0.595,-1.150,1.786
O8,0.523,-0.668,-1.136,-2.583,-0.512,2.897
N9,1.164,-0.205,-2.228,-9.717,1.334,-2.796
C10,2.327,-0.235,-2.139,9.639,-0.087,1.173
Si11,3.213,-0.744,-0.507,0.569,-1.381,-1.049
H12,-2.207,2.100,0.247,-0.023,-1.577,2.210
H13,-2.431,2.268,2.011,0.403,1.172,1.622
H14,-3.485,1.176,1.201,1.191,-0.127,0.116
H15,-0.746,-1.616,0.656,1.784,-2.577,0.929
H16,-2.434,-1.169,0.115,1.079,-0.169,0.190
H17,2.806,0.149,-3.040,0.356,-0.230,0.224
H18,2.872,-2.220,-0.229,0.318,1.032,-0.140
H19,2.780,0.101,0.559,-0.273,0.496,0.636
H20,4.695,-0.580,-0.744,-0.594,-0.123,0.128

NC[C@@H](O)/C=C\C(=O)F:

Energy above the relaxed shape: 0.642 eV

atom,x (Å),y (Å),z (Å),Fx (eV/Å),Fy (eV/Å),Fz (eV/Å)
N1,2.075,1.130,0.697,0.773,1.139,-0.724
C2,0.773,0.555,0.871,-1.699,1.284,-0.837
C3,0.562,-0.466,-0.242,-0.072,-0.739,0.296
O4,1.627,-1.422,-0.280,1.006,1.899,0.487
C5,-0.702,-1.224,-0.098,4.039,-3.129,2.849
C6,-1.904,-0.892,-0.340,-5.522,0.887,-2.094
C7,-2.260,0.348,-1.102,-1.856,-3.117,1.957
O8,-1.584,1.258,-1.248,2.718,3.666,-1.086
F9,-3.548,0.399,-1.490,-0.241,-0.474,-0.156
H10,2.053,1.900,0.020,-0.042,-0.573,0.109
H11,2.398,1.577,1.538,0.085,-0.149,0.333
H12,-0.094,1.317,0.860,1.212,-1.146,-0.042
H13,0.777,0.075,1.806,-0.203,-0.807,1.263
H14,0.502,0.070,-1.150,0.259,0.717,-1.223
H15,2.409,-0.811,-0.101,-1.034,-1.274,-0.293
H16,-0.531,-2.221,0.448,-0.274,1.475,-0.905
H17,-2.778,-1.550,-0.169,0.852,0.340,0.066